**Geometry and vibrations, computed (isolated molecules, Å, at the energy minimum)**

**COCCC(=O)/N=C\C1CC1, C8H13NO2**

Harmonic vibrations (cm^-1): 37, 48, 74, 87, 112, 131, 172, 228, 259, 282, 325, 384, 451, 471, 555, 661, 691, 770, 794, 842, 868, 880, 905, 955, 980, 998, 1042, 1055, 1081, 1084, 1124, 1169, 1182, 1205, 1205, 1220, 1224, 1230, 1270, 1280, 1358, 1363, 1423, 1446, 1458, 1474, 1480, 1497, 1510, 1513, 1528, 1716, 1762, 2992, 3000, 3036, 3050, 3062, 3076, 3133, 3139, 3146, 3152, 3220, 3236, 3250
Zero-point energy: 5.539 eV
Entropy at 298.15 K (vibrations below 60 cm^-1 counted as 60): 456.2 J/(mol K)
Rotational constants (GHz): 1.351, 0.932, 0.638

24
COCCC(=O)/N=C\C1CC1 C8H13NO2
H 0.1989 -1.2850 -1.1057
C -0.8420 0.2259 -2.3660
H 0.0680 0.4291 -2.9083
H 1.8621 1.8667 -1.0190
H 1.7057 1.2443 2.5361
O 1.4551 0.6800 0.5644
O 0.0953 -2.6668 1.1753
C -0.1027 -1.5124 1.4749
N -1.2878 -0.8345 1.1460
H -2.5721 -1.1472 -2.4878
H -1.0382 -1.8202 -3.2040
C 0.9925 0.7107 1.8989
H 0.5133 2.4321 -0.0078
H -1.4772 1.0831 -2.1964
H 0.0321 1.2346 1.9481
C -0.7521 -0.8010 -1.2583
H 1.7910 -1.2374 2.3698
C -1.5691 -0.5602 -0.0643
C 0.8348 -0.7198 2.3592
C -1.4944 -1.1025 -2.5412
H 2.1889 2.6179 0.5583
H -2.5313 -0.0776 -0.2447
H 0.4241 -0.7292 3.3708
C 1.5053 1.9696 0.0017

**COCCC(=O)/N=C\CC#N, C7H10N2O2**

Harmonic vibrations (cm^-1): 37, 52, 87, 104, 122, 150, 170, 210, 252, 283, 339, 353, 407, 464, 527, 546, 660, 685, 763, 857, 871, 958, 979, 1003, 1039, 1070, 1083, 1162, 1184, 1205, 1227, 1245, 1272, 1282, 1321, 1365, 1422, 1428, 1447, 1458, 1485, 1497, 1511, 1531, 1726, 1770, 2300, 2999, 3007, 3038, 3064, 3065, 3067, 3123, 3135, 3148, 3158
Zero-point energy: 4.570 eV
Entropy at 298.15 K (vibrations below 60 cm^-1 counted as 60): 452.5 J/(mol K)
Rotational constants (GHz): 1.386, 0.973, 0.657

21
COCCC(=O)/N=C\CC#N C7H10N2O2
O -1.5372 -2.4162 -0.2953
C -1.5329 -1.2085 -0.2856
O 0.3062 0.3694 1.1645
N 3.1494 0.4237 -1.3703
H -1.1421 1.5305 0.2674
C -1.0276 0.8279 1.0999
H -2.9509 -0.0427 0.7646
H 1.3258 -2.0293 -2.1287
N -1.2640 -0.4560 -1.4471
H 0.0340 0.1014 -2.8860
C 2.2574 -0.3105 -1.4034
C -0.1107 -0.4652 -1.9694
H 1.1547 2.1658 0.5693
C 1.2119 1.4346 1.3803
H 0.9998 1.9355 2.3286
H -1.8917 -1.0291 1.7816
H -1.2950 1.3510 2.0239
C 1.1018 -1.2045 -1.4497
H 0.9219 -1.6136 -0.4597
H 2.2114 1.0134 1.4035
C -1.9221 -0.3776 0.9116

**COCCC(=O)/N=C/OC(C)=O, C7H11NO4**

Harmonic vibrations (cm^-1): 12, 34, 60, 78, 94, 99, 110, 135, 211, 236, 250, 270, 328, 343, 420, 502, 542, 589, 611, 647, 688, 823, 868, 954, 990, 1010, 1018, 1039, 1071, 1074, 1144, 1172, 1187, 1208, 1226, 1249, 1276, 1289, 1360, 1385, 1412, 1422, 1460, 1479, 1482, 1485, 1498, 1511, 1530, 1736, 1785, 1833, 2994, 3000, 3036, 3055, 3065, 3068, 3136, 3144, 3147, 3175, 3187
Zero-point energy: 4.974 eV
Entropy at 298.15 K (vibrations below 60 cm^-1 counted as 60): 493.4 J/(mol K)
Rotational constants (GHz): 1.343, 0.562, 0.447

23
COCCC(=O)/N=C/OC(C)=O C7H11NO4
N -1.2532 0.0130 1.1822
C -0.0013 0.0505 1.2726
H 2.3706 -2.3375 3.2184
C 2.5687 -2.3470 2.1485
C -2.5565 1.1598 -0.5462
H 0.7907 -0.2889 -2.0921
H -1.4387 -0.4945 -1.3605
H -3.4601 0.5531 -0.4632
O -1.9697 2.1619 1.5538
H 0.6399 0.8964 1.0502
C -1.8977 1.2151 0.8123
O -0.4314 1.2943 -1.5520
H 0.2211 0.7276 -3.4361
C -1.6361 0.5592 -1.5866
H -2.0899 0.6145 -2.5817
O 2.6271 -0.2440 0.9733
H -2.8402 2.1753 -0.8114
C 2.0125 -1.1047 1.5332
H 1.4430 1.3500 -2.3030
O 0.6449 -1.0790 1.6888
C 0.5526 0.7357 -2.3938
H 2.0683 -3.2170 1.7292
H 3.6354 -2.3938 1.9642

**COCCC(=O)/N=C/S, C5H9NO2S**

Harmonic vibrations (cm^-1): 28, 58, 86, 112, 148, 180, 223, 258, 297, 340, 403, 429, 529, 592, 675, 785, 831, 872, 958, 988, 1012, 1046, 1082, 1169, 1184, 1204, 1232, 1272, 1282, 1354, 1369, 1424, 1459, 1481, 1501, 1511, 1528, 1637, 1771, 2699, 2994, 3000, 3036, 3054, 3062, 3091, 3138, 3143
Zero-point energy: 3.814 eV
Entropy at 298.15 K (vibrations below 60 cm^-1 counted as 60): 430.4 J/(mol K)
Rotational constants (GHz): 1.686, 0.857, 0.639

18
COCCC(=O)/N=C/S C5H9NO2S
C 0.0969 1.5570 -0.7946
H -1.1238 -0.8874 -0.2708
H 1.6435 -1.3117 -3.0937
H 0.0872 -2.1822 1.3016
S 2.6971 -0.9594 -2.3460
H -1.0619 -1.6647 2.5562
C 1.8346 0.2450 -1.4386
C -1.2454 1.2612 -0.1762
H -1.4625 2.0468 0.5430
H 2.4564 0.7754 -0.7166
H -1.9952 1.2918 -0.9693
N 0.5971 0.4923 -1.5925
C -1.2717 -0.1023 0.4783
C -0.1326 -1.4052 2.0402
H 0.6760 -1.3573 2.7633
O 0.6714 2.6117 -0.6797
O -0.2293 -0.1394 1.4287
H -2.2377 -0.2716 0.9666

**COCCC(=O)/N=C\S(C)(=O)=O, C6H11NO4S**

Harmonic vibrations (cm^-1): 26, 60, 65, 94, 119, 130, 145, 172, 199, 223, 235, 301, 320, 331, 382, 423, 478, 522, 540, 627, 656, 729, 796, 819, 871, 898, 983, 989, 1006, 1075, 1098, 1134, 1175, 1178, 1186, 1232, 1242, 1308, 1315, 1354, 1359, 1387, 1440, 1455, 1465, 1467, 1484, 1500, 1514, 1534, 1704, 1772, 2996, 3006, 3046, 3052, 3055, 3059, 3117, 3140, 3143, 3161, 3174
Zero-point energy: 4.864 eV
Entropy at 298.15 K (vibrations below 60 cm^-1 counted as 60): 491.9 J/(mol K)
Rotational constants (GHz): 1.605, 0.415, 0.386

23
COCCC(=O)/N=C\S(C)(=O)=O C6H11NO4S
N -0.8581 1.6880 1.3466
C -1.3124 -2.5049 -2.9567
C -0.8695 0.3400 0.8988
H -0.9934 0.9548 -1.1311
H -2.4771 0.2919 -0.4637
O -0.5901 -0.5534 1.6608
H -0.2329 -2.6021 -3.1051
H 2.4067 1.4256 3.2616
C 2.3420 0.7848 2.3863
H -1.8095 -2.5146 -3.9219
C -1.0429 -1.1946 -1.0536
H 0.0453 -1.3018 -1.1191
H 0.1925 3.3705 1.8648
O -1.6296 -1.2825 -2.3320
S 1.8395 1.7530 1.0038
H 3.3249 0.3943 2.1282
O 2.6743 2.9112 0.9047
H 1.6199 -0.0173 2.5189
C -1.3925 0.1659 -0.4951
H -1.6620 -3.3542 -2.3619
O 1.6448 0.8787 -0.1168
H -1.4209 -1.9866 -0.4000
C 0.2008 2.3532 1.4827

**COCCC(=O)/N=C/c1ccc(C)cc1, C12H15NO2**

Harmonic vibrations (cm^-1): 16, 21, 28, 61, 70, 82, 98, 128, 189, 208, 234, 254, 299, 327, 349, 371, 416, 429, 501, 537, 566, 610, 649, 672, 726, 771, 828, 849, 857, 859, 902, 968, 990, 998, 1009, 1014, 1039, 1043, 1064, 1080, 1128, 1168, 1182, 1194, 1204, 1226, 1241, 1256, 1277, 1282, 1329, 1337, 1363, 1404, 1418, 1424, 1444, 1458, 1481, 1494, 1500, 1502, 1511, 1528, 1553, 1619, 1661, 1683, 1768, 2992, 2998, 3034, 3040, 3052, 3061, 3064, 3107, 3131, 3134, 3142, 3172, 3175, 3188, 3203
Zero-point energy: 6.772 eV
Entropy at 298.15 K (vibrations below 60 cm^-1 counted as 60): 531.6 J/(mol K)
Rotational constants (GHz): 1.149, 0.273, 0.252

30
COCCC(=O)/N=C/c1ccc(C)cc1 C12H15NO2
H 2.4626 -4.8067 1.6228
C 1.6924 -4.6837 0.8647
H -1.6750 2.9057 -2.7407
O -1.6434 2.8935 0.5642
H 0.2935 -3.6469 -1.2117
C 0.5235 -1.5427 -0.9172
O 1.0909 3.3674 -1.7647
C -2.2034 2.5862 -0.6949
H -1.2706 4.2653 -1.6812
H 2.2938 -0.1123 1.5930
H 0.7684 -5.1165 1.2492
C 0.1148 2.6687 -1.6336
C 1.4969 -3.2356 0.5192
C -1.3007 3.1808 -1.7526
C -2.3416 2.2598 1.6109
C 0.8888 0.8804 -0.4396
H -2.3043 1.1712 1.5037
H -3.2141 3.0015 -0.7728
N 0.1950 1.2737 -1.4354
H 1.9816 -5.2584 -0.0142
H 1.3591 1.6022 0.2327
H -1.8619 2.5459 2.5423
H -3.3894 2.5742 1.6347
C 1.0864 -0.5349 -0.1272
C 2.0556 -2.2271 1.2988
H -2.2687 1.4999 -0.8192
H -0.0677 -1.2618 -1.7773
C 1.8519 -0.8883 0.9810
H 2.6559 -2.4896 2.1598
C 0.7296 -2.8717 -0.5946